Computed isomers (gas phase, 298.15 K, from a machine-learned potential, ±1.1 kJ/mol)

**C9H10O**

isomer	ΔH relative to the lowest isomer listed (kJ/mol)
C#C[C@@H]1C=C[C@H](OC)C=C1	0
C#C[C@@H]1C=C[C@@H](OC)C=C1	1

**C15H23Br2N3OS2**

isomer	ΔH relative to the lowest isomer listed (kJ/mol)
CC(C)(CBr)[C@]1(Br)C[C@H](CCn2cc(CS)nn2)[C@H](C=O)CS1	0
CC(C)(CBr)[C@]1(Br)C[C@H](CCn2cc(CS)nn2)[C@@H](C=O)CS1	5
CC(C)(CBr)[C@]1(Br)C[C@@H](CCn2cc(CS)nn2)[C@H](C=O)CS1	13
CC(C)(CBr)[C@]1(Br)C[C@@H](CCn2cc(CS)nn2)[C@@H](C=O)CS1	19